Conformers, computed (gas phase, atoms numbered as in the SMILES, hydrogens last, from a machine-learned potential, ±0.004 eV)

**C/C(=C/C(C)C)C(C)C**

| conformer | shape | relative energy (eV) |
| --- | --- | --- |
| 1 | C2-C3-C4-C5 -131°; C1-C2-C7-C8 -77° | 0.000 |
| 2 | C2-C3-C4-C5 92°; C1-C2-C7-C8 -56° | 0.006 |
| 3 | C2-C3-C4-C5 -119°; C1-C2-C7-C8 116° | 0.074 |
| 4 | C2-C3-C4-C5 -60°; C1-C2-C7-C8 -71° | 0.128 |
| 5 | C2-C3-C4-C5 -64°; C1-C2-C7-C8 -62° | 0.128 |

**C=C(C)[C@H](C#N)CCO**

| conformer | shape | relative energy (eV) |
| --- | --- | --- |
| 1 | C1-C2-C4-C5 -123°; C2-C4-C7-C8 -173°; C4-C7-C8-O9 61°; C7-C8-O9-H20 -174° | 0.000 |
| 2 | C1-C2-C4-C5 -123°; C2-C4-C7-C8 -60°; C4-C7-C8-O9 -60°; C7-C8-O9-H20 177° | 0.009 |
| 3 | C1-C2-C4-C5 8°; C2-C4-C7-C8 61°; C4-C7-C8-O9 -74°; C7-C8-O9-H20 73° | 0.012 |
| 4 | C1-C2-C4-C5 -124°; C2-C4-C7-C8 177°; C4-C7-C8-O9 -84°; C7-C8-O9-H20 68° | 0.053 |
| 5 | C1-C2-C4-C5 15°; C2-C4-C7-C8 71°; C4-C7-C8-O9 85°; C7-C8-O9-H20 -68° | 0.060 |

**C=CO[C@H](/C=C/CN)C(C)C**

| conformer | shape | relative energy (eV) |
| --- | --- | --- |
| 1 | C1-C2-O3-C4 0°; C2-O3-C4-C5 -77°; O3-C4-C5-C6 129°; C5-C6-C7-N8 123°; C6-C7-N8-H20 176° | 0.000 |
| 2 | C1-C2-O3-C4 0°; C2-O3-C4-C5 -78°; O3-C4-C5-C6 128°; C5-C6-C7-N8 -122°; C6-C7-N8-H20 67° | 0.014 |
| 3 | C1-C2-O3-C4 0°; C2-O3-C4-C5 -79°; O3-C4-C5-C6 126°; C5-C6-C7-N8 5°; C6-C7-N8-H20 -177° | 0.016 |
| 4 | C1-C2-O3-C4 6°; C2-O3-C4-C5 -79°; O3-C4-C5-C6 -12°; C5-C6-C7-N8 -117°; C6-C7-N8-H20 52° | 0.032 |
| 5 | C1-C2-O3-C4 2°; C2-O3-C4-C5 -76°; O3-C4-C5-C6 138°; C5-C6-C7-N8 -117°; C6-C7-N8-H20 -64° | 0.035 |

**C=CO[C@H](/C=C\CN)C(C)C**

| conformer | shape | relative energy (eV) |
| --- | --- | --- |
| 1 | C1-C2-O3-C4 1°; C2-O3-C4-C5 -76°; O3-C4-C5-C6 137°; C5-C6-C7-N8 116°; C6-C7-N8-H20 61° | 0.000 |
| 2 | C1-C2-O3-C4 0°; C2-O3-C4-C5 -77°; O3-C4-C5-C6 144°; C5-C6-C7-N8 -124°; C6-C7-N8-H20 -64° | 0.008 |
| 3 | C1-C2-O3-C4 5°; C2-O3-C4-C5 -74°; O3-C4-C5-C6 -24°; C5-C6-C7-N8 109°; C6-C7-N8-H20 61° | 0.018 |
| 4 | C1-C2-O3-C4 -1°; C2-O3-C4-C5 -156°; O3-C4-C5-C6 141°; C5-C6-C7-N8 -123°; C6-C7-N8-H20 55° | 0.027 |
| 5 | C1-C2-O3-C4 5°; C2-O3-C4-C5 -73°; O3-C4-C5-C6 -39°; C5-C6-C7-N8 104°; C6-C7-N8-H20 62° | 0.029 |

**C=C[C@H](Cc1ccccc1)N/C=C/NC(C)=O**

| conformer | shape | relative energy (eV) |
| --- | --- | --- |
| 1 | C1-C2-C3-C4 -106°; C2-C3-C4-C5 -179°; C3-C4-C5-C6 106°; C2-C3-N11-C12 -77°; C3-N11-C12-C13 12° | 0.000 |
| 2 | C1-C2-C3-C4 135°; C2-C3-C4-C5 -68°; C3-C4-C5-C6 -89°; C2-C3-N11-C12 -166°; C3-N11-C12-C13 14° | 0.027 |
| 3 | C1-C2-C3-C4 -106°; C2-C3-C4-C5 78°; C3-C4-C5-C6 86°; C2-C3-N11-C12 -170°; C3-N11-C12-C13 15° | 0.055 |
| 4 | C1-C2-C3-C4 -115°; C2-C3-C4-C5 66°; C3-C4-C5-C6 76°; C2-C3-N11-C12 -68°; C3-N11-C12-C13 -135° | 0.068 |
| 5 | C1-C2-C3-C4 -105°; C2-C3-C4-C5 -65°; C3-C4-C5-C6 87°; C2-C3-N11-C12 -65°; C3-N11-C12-C13 -12° | 0.085 |

**C=C(C)c1ccc(C(C)=O)o1**

| conformer | shape | relative energy (eV) |
| --- | --- | --- |
| 1 | C1-C2-C4-C5 180°; C6-C7-C8-C9 -179° | 0.000 |
| 2 | C1-C2-C4-C5 -180°; C6-C7-C8-C9 0° | 0.048 |
| 3 | C1-C2-C4-C5 0°; C6-C7-C8-C9 -180° | 0.057 |
| 4 | C1-C2-C4-C5 0°; C6-C7-C8-C9 0° | 0.100 |